## Bond dissociation enthalpy by substituent (calculated, gas phase, 298.15 K, ±2 kJ/mol)

substituent	molecule	product	bond dissociation enthalpy (kJ/mol)
acetoxy	CC(=O)OCC(=O)Br	CC(=O)O[CH]C(=O)Br + [H]	381
phenyl	O=C(Br)Cc1ccccc1	O=C(Br)[CH]c1ccccc1 + [H]	349
4-chlorophenyl	O=C(Br)Cc1ccc(Cl)cc1	O=C(Br)[CH]c1ccc(Cl)cc1 + [H]	348
methylsulfinyl	CS(=O)CC(=O)Br	CS(=O)[CH]C(=O)Br + [H]	389
oxiranyl	O=C(Br)CC1CO1	O=C(Br)[CH]C1CO1 + [H]	384

substituent	molecule	product	bond dissociation enthalpy (kJ/mol)
cyanomethyl	N#CCCC(=N)C1CO1	N#CC[CH]C(=N)C1CO1 + [H]	381
tert-butyl	CC(C)(C)CC(=N)C1CO1	CC(C)(C)[CH]C(=N)C1CO1 + [H]	376
hydroxymethyl	N=C(CCO)C1CO1	N=C([CH]CO)C1CO1 + [H]	381
acetamido	CC(=O)NCC(=N)C1CO1	CC(=O)N[CH]C(=N)C1CO1 + [H]	329
H	CC(=N)C1CO1	[CH2]C(=N)C1CO1 + [H]	388

substituent	molecule	product	bond dissociation enthalpy (kJ/mol)
acetamido	CC(=O)NCCC(C)CN	[CH2]NC(C)=O + [CH2]C(C)CN	354
amino	CC(CN)CCN	[CH2]C(C)CN + [CH2]N	341
formyl	CC(CN)CCC=O	[CH2]C(C)CN + [CH2]C=O	347
methyl	CCCC(C)CN	[CH2]C + [CH2]C(C)CN	368
methylsulfonyl	CC(CN)CCS(C)(=O)=O	[CH2]C(C)CN + [CH2]S(C)(=O)=O	393